Bond dissociation enthalpy by substituent, calculated (isolated molecules, 298.15 K, machine-learned potential, ±0.02 eV):

substituent,molecule,product,bond dissociation enthalpy (eV)
ethyl,CCC(NC(=O)c1ccccc1)C(C)C,CCC(NC(=O)c1c[c]ccc1)C(C)C + [H],4.866
carboxy,CC(C)C(NC(=O)c1ccccc1)C(=O)O,CC(C)C(NC(=O)c1c[c]ccc1)C(=O)O + [H],4.877
vinyl,C=CC(NC(=O)c1ccccc1)C(C)C,C=CC(NC(=O)c1c[c]ccc1)C(C)C + [H],4.889
cyclopropyl,CC(C)C(NC(=O)c1ccccc1)C1CC1,CC(C)C(NC(=O)c1c[c]ccc1)C1CC1 + [H],4.889
amino,CC(C)C(N)NC(=O)c1ccccc1,CC(C)C(N)NC(=O)c1c[c]ccc1 + [H],4.891
hydroxy,CC(C)C(O)NC(=O)c1ccccc1,CC(C)C(O)NC(=O)c1c[c]ccc1 + [H],4.894
formyl,CC(C)C(C=O)NC(=O)c1ccccc1,CC(C)C(C=O)NC(=O)c1c[c]ccc1 + [H],4.896
acetoxy,CC(=O)OC(NC(=O)c1ccccc1)C(C)C,CC(=O)OC(NC(=O)c1c[c]ccc1)C(C)C + [H],4.896
trifluoromethyl,CC(C)C(NC(=O)c1ccccc1)C(F)(F)F,CC(C)C(NC(=O)c1c[c]ccc1)C(F)(F)F + [H],4.896
fluoro,CC(C)C(F)NC(=O)c1ccccc1,CC(C)C(F)NC(=O)c1c[c]ccc1 + [H],4.897
methylsulfonyl,CC(C)C(NC(=O)c1ccccc1)S(C)(=O)=O,CC(C)C(NC(=O)c1c[c]ccc1)S(C)(=O)=O + [H],4.898
hydroxymethyl,CC(C)C(CO)NC(=O)c1ccccc1,CC(C)C(CO)NC(=O)c1c[c]ccc1 + [H],4.935

substituent,molecule,product,bond dissociation enthalpy (eV)
H,CC(N)c1ccco1,CC([NH])c1ccco1 + [H],4.385
allyl,C=CCCC(N)c1ccco1,C=CCCC([NH])c1ccco1 + [H],4.397
acetamido,CC(=O)NCC(N)c1ccco1,CC(=O)NCC([NH])c1ccco1 + [H],4.401
cyclopropyl,NC(CC1CC1)c1ccco1,[NH]C(CC1CC1)c1ccco1 + [H],4.406
4-methoxyphenyl,COc1ccc(CC(N)c2ccco2)cc1,COc1ccc(CC([NH])c2ccco2)cc1 + [H],4.407
methylsulfonyl,CS(=O)(=O)CC(N)c1ccco1,CS(=O)(=O)CC([NH])c1ccco1 + [H],4.417
4-aminophenyl,Nc1ccc(CC(N)c2ccco2)cc1,[NH]C(Cc1ccc(N)cc1)c1ccco1 + [H],4.418
2-thienyl,NC(Cc1cccs1)c1ccco1,[NH]C(Cc1cccs1)c1ccco1 + [H],4.425
cyano,N#CCC(N)c1ccco1,N#CCC([NH])c1ccco1 + [H],4.429
4-methylphenyl,Cc1ccc(CC(N)c2ccco2)cc1,Cc1ccc(CC([NH])c2ccco2)cc1 + [H],4.429

substituent,molecule,product,bond dissociation enthalpy (eV)
trimethylsilyl,COC(=O)CCC(=O)[Si](C)(C)C,COC(=O)C[CH]C(=O)[Si](C)(C)C + [H],3.989
H,COC(=O)CCC=O,COC(=O)C[CH]C=O + [H],3.996
4-nitrophenyl,COC(=O)CCC(=O)c1ccc([N+](=O)[O-])cc1,COC(=O)C[CH]C(=O)c1ccc([N+](=O)[O-])cc1 + [H],4.034
methylsulfonyl,COC(=O)CCC(=O)S(C)(=O)=O,COC(=O)C[CH]C(=O)S(C)(=O)=O + [H],4.048
isopropenyl,C=C(C)C(=O)CCC(=O)OC,C=C(C)C(=O)[CH]CC(=O)OC + [H],4.058
methyl,COC(=O)CCC(C)=O,COC(=O)C[CH]C(C)=O + [H],4.066
oxiranyl,COC(=O)CCC(=O)C1CO1,COC(=O)C[CH]C(=O)C1CO1 + [H],4.080
hydroxy,COC(=O)CCC(=O)O,COC(=O)C[CH]C(=O)O + [H],4.146
phenoxy,COC(=O)CCC(=O)Oc1ccccc1,COC(=O)C[CH]C(=O)Oc1ccccc1 + [H],4.161